## Tautomers (computed, gas phase, 298.15 K, from a machine-learned potential, ±3 kJ/mol)

| tautomer A | tautomer B | ΔH (A to B) (kJ/mol) | ΔG (A to B) (kJ/mol) | B at equilibrium (%) |
| --- | --- | --- | --- | --- |
| OC(=NCCc1ccccc1)OCCl | O=C(NCCc1ccccc1)OCCl | -88 | -89 | >99 |
| OC(=NCCc1ccccc1)OCF | O=C(NCCc1ccccc1)OCF | -88 | -90 | >99 |
| OCOC(O)=NCCc1ccccc1 | O=C(NCCc1ccccc1)OCO | -82 | -81 | >99 |